# Electron affinities of radicals (computed, gas phase, 298.15 K, ±0.5 kcal/mol)

| radical | anion | electron affinity (kcal/mol) |
| --- | --- | --- |
| [NH]Cc1ccccc1CN | [NH-]Cc1ccccc1CN | 31.8 |
| C=C([CH]C(C)=O)COC=CC | C=C([CH-]C(C)=O)COC=CC | 48.1 |
| [CH2]C(=O)CC(=C)COC=CC | C=C(COC=CC)CC([CH2-])=O | 48.5 |